Calculated electron affinities of radicals (gas phase, 298.15 K, ±0.019 eV)

radical: anion; electron affinity (eV)
CS[C]1CCC1=O: CS[C-]1CCC1=O; 1.759
CSC1C[CH]C1=O: CSC1C[CH-]C1=O; 2.156